## Computed conformers (gas phase, atoms numbered as in the SMILES, hydrogens last, from a machine-learned potential, ±0.1 kcal/mol)

### COC(=O)c1cc(Br)cc(CO)c1

conformer: shape, energy above the lowest (kcal/mol)
- 1: C1-O2-C3-O4 0°; O2-C3-C5-C6 -1°; C9-C10-C11-O12 -41°; C10-C11-O12-H21 -62°, 0.00
- 2: C1-O2-C3-O4 0°; O2-C3-C5-C6 -179°; C9-C10-C11-O12 -140°; C10-C11-O12-H21 60°, 0.34
- 3: C1-O2-C3-O4 0°; O2-C3-C5-C6 -2°; C9-C10-C11-O12 -1°; C10-C11-O12-H21 180°, 0.45
- 4: C1-O2-C3-O4 0°; O2-C3-C5-C6 179°; C9-C10-C11-O12 -2°; C10-C11-O12-H21 179°, 0.76
- 5: C1-O2-C3-O4 1°; O2-C3-C5-C6 -1°; C9-C10-C11-O12 88°; C10-C11-O12-H21 179°, 1.43

### COC(=O)c1cc(CN)cc(C(N)=O)c1

- 1: C1-O2-C3-O4 0°; O2-C3-C5-C6 -180°; C6-C7-C8-N9 137°; C7-C8-N9-H22 -69°; C10-C11-C12-N13 16°, 0.00
- 2: C1-O2-C3-O4 0°; O2-C3-C5-C6 2°; C6-C7-C8-N9 -91°; C7-C8-N9-H22 57°; C10-C11-C12-N13 164°, 0.14
- 3: C1-O2-C3-O4 0°; O2-C3-C5-C6 -1°; C6-C7-C8-N9 -91°; C7-C8-N9-H22 -60°; C10-C11-C12-N13 -166°, 0.20
- 4: C1-O2-C3-O4 1°; O2-C3-C5-C6 -178°; C6-C7-C8-N9 -90°; C7-C8-N9-H22 58°; C10-C11-C12-N13 161°, 0.39
- 5: C1-O2-C3-O4 0°; O2-C3-C5-C6 -179°; C6-C7-C8-N9 -85°; C7-C8-N9-H22 59°; C10-C11-C12-N13 -20°, 1.10

### COC(=O)c1cc(NC(C)=O)cc(C(N)=O)c1

- 1: C1-O2-C3-O4 0°; O2-C3-C5-C6 -180°; C6-C7-N8-C9 -170°; C7-N8-C9-C10 175°; C12-C13-C14-N15 -15°, 0.00
- 2: C1-O2-C3-O4 0°; O2-C3-C5-C6 -1°; C6-C7-N8-C9 -3°; C7-N8-C9-C10 -179°; C12-C13-C14-N15 -168°, 0.22
- 3: C1-O2-C3-O4 0°; O2-C3-C5-C6 1°; C6-C7-N8-C9 167°; C7-N8-C9-C10 -175°; C12-C13-C14-N15 17°, 1.01
- 4: C1-O2-C3-O4 -1°; O2-C3-C5-C6 178°; C6-C7-N8-C9 -4°; C7-N8-C9-C10 -177°; C12-C13-C14-N15 -165°, 1.25
- 5: C1-O2-C3-O4 0°; O2-C3-C5-C6 -3°; C6-C7-N8-C9 -173°; C7-N8-C9-C10 176°; C12-C13-C14-N15 -160°, 1.92